Geometry, calculated (gas phase, Å, at the energy minimum)

**CSc1cccnc1S(C)(=O)=O, C7H9NO2S2**

21
CSc1cccnc1S(C)(=O)=O C7H9NO2S2
C -1.0699 -2.3599 1.5823
S -1.2077 -2.1333 -0.2073
C 0.1632 -1.0452 -0.4691
C 1.4149 -1.5621 -0.7936
C 2.4797 -0.7006 -1.0236
C 2.2596 0.6648 -0.9267
N 1.0680 1.1886 -0.6247
C 0.0628 0.3503 -0.4079
S -1.5040 1.1384 -0.0151
C -1.0988 2.8539 0.0233
O -2.4062 0.9198 -1.1042
O -1.8679 0.7435 1.3165
H -0.1075 -2.7926 1.8427
H -1.2291 -1.4107 2.0847
H -1.8624 -3.0543 1.8521
H 1.5349 -2.6341 -0.8651
H 3.4593 -1.0792 -1.2752
H 3.0588 1.3725 -1.0988
H -0.3586 3.0408 0.7930
H -2.0461 3.3312 0.2674
H -0.7429 3.1685 -0.9508

Rotational constants (GHz): 0.923, 0.785, 0.496

**CSc1cccnc1[S@@](C)=O, C7H9NOS2**

20
CSc1cccnc1[S@@](C)=O C7H9NOS2
C -2.9116 0.6075 0.4627
S -2.2489 -0.9788 -0.1022
C -0.6842 -0.4540 -0.7386
C -0.5424 -0.1390 -2.0874
C 0.7070 0.2139 -2.5785
C 1.7817 0.2306 -1.7014
N 1.6697 -0.0658 -0.4034
C 0.4689 -0.3933 0.0572
S 0.2851 -0.7849 1.8230
C 1.9921 -0.5391 2.2955
O -0.4770 0.3386 2.4313
H -2.9906 1.3005 -0.3709
H -2.2818 0.9994 1.2562
H -3.9059 0.3906 0.8470
H -1.4082 -0.1838 -2.7333
H 0.8487 0.4626 -3.6198
H 2.7749 0.4873 -2.0444
H 2.2972 0.4714 2.0416
H 2.6222 -1.2684 1.7936
H 2.0029 -0.6953 3.3717

Rotational constants (GHz): 0.991, 0.938, 0.534

**CSc1ncccc1C, C7H9NS**

18
CSc1ncccc1C C7H9NS
C -0.5860 -2.1196 -2.1555
S -0.3872 -0.3419 -1.9972
C -0.0672 -0.2021 -0.2713
N -0.0448 -1.3093 0.4612
C 0.1992 -1.1833 1.7724
C 0.4272 0.0324 2.3895
C 0.4003 1.1827 1.6035
C 0.1503 1.0916 0.2453
C 0.1067 2.2968 -0.6427
H 0.3198 -2.6321 -1.8482
H -1.4198 -2.4644 -1.5527
H -0.7826 -2.2993 -3.2100
H 0.2091 -2.1052 2.3388
H 0.6192 0.0818 3.4507
H 0.5738 2.1545 2.0475
H 0.8518 2.2250 -1.4361
H 0.2973 3.2018 -0.0698
H -0.8672 2.3905 -1.1252

Rotational constants (GHz): 2.301, 1.233, 0.811

**CSc1ncccc1C#N, C7H6N2S**

16
CSc1ncccc1C#N C7H6N2S
C 1.0362 2.0654 1.8413
S -0.6059 1.5280 1.3495
C -0.1968 0.2541 0.2229
N 1.0817 -0.0219 -0.0162
C 1.3636 -1.0003 -0.8834
C 0.4042 -1.7465 -1.5498
C -0.9315 -1.4617 -1.3026
C -1.2468 -0.4495 -0.4062
C -2.6121 -0.1281 -0.1261
N -3.7194 0.1283 0.0982
H 0.8720 2.8739 2.5495
H 1.5770 1.2538 2.3166
H 1.5932 2.4255 0.9826
H 2.4166 -1.1885 -1.0462
H 0.6932 -2.5244 -2.2392
H -1.7252 -2.0081 -1.7909

Rotational constants (GHz): 1.465, 1.228, 0.671